Computed conformers (gas phase, atoms numbered as in the SMILES, hydrogens last, ±0.4 kJ/mol)

**C=C(C)C=[N+]=[N-]**

conformer: shape; relative energy (kJ/mol)
1: C1-C2-C4-N5 -180°; 0.0
2: C1-C2-C4-N5 0°; 2.0

**COc1ccc(C=[N+]=[N-])cc1**

conformer: shape | relative energy (kJ/mol)
1: C1-O2-C3-C4 180°; C5-C6-C7-N8 180° | 0.0
2: C1-O2-C3-C4 -1°; C5-C6-C7-N8 180° | 0.2

**[N-]=[N+]=CC(=O)O**

1: N2-C3-C4-O5 0°; C3-C4-O6-H8 180° | 0.0
2: N2-C3-C4-O5 0°; C3-C4-O6-H8 0° | 24.2

**[N-]=[N+]=CC1CCC1**

conformer: shape; relative energy (kJ/mol)
1: N2-C3-C4-C5 -54°; 0.0
2: N2-C3-C4-C5 -127°; 0.3
3: N2-C3-C4-C5 -131°; 5.8
4: N2-C3-C4-C5 -50°; 9.8

**[N-]=[N+]=CCC(=O)O**

conformer: shape | relative energy (kJ/mol)
1: N2-C3-C4-C5 92°; C3-C4-C5-O6 -3°; C4-C5-O7-H11 180° | 0.0
2: N2-C3-C4-C5 -108°; C3-C4-C5-O6 -1°; C4-C5-O7-H11 179° | 0.1
3: N2-C3-C4-C5 -84°; C3-C4-C5-O6 -108°; C4-C5-O7-H11 -177° | 1.0
4: N2-C3-C4-C5 -97°; C3-C4-C5-O6 111°; C4-C5-O7-H11 178° | 2.2
5: N2-C3-C4-C5 -111°; C3-C4-C5-O6 -1°; C4-C5-O7-H11 -1° | 22.2

**[N-]=[N+]=CCN**

1: N2-C3-C4-N5 95°; C3-C4-N5-H9 -57° | 0.0
2: N2-C3-C4-N5 -53°; C3-C4-N5-H9 -65° | 3.0